# Geometry (calculated, gas phase, Å, at the energy minimum)

27
C8H14N2O3
H 1.1633 -3.2341 2.7578
H -2.0318 -1.0742 1.2740
N 0.6159 2.4098 -1.5354
H 0.7486 1.5178 1.1382
C 1.2873 -3.1977 1.6790
C -1.1534 -0.6755 -0.6420
C -1.1602 -0.5375 0.8913
O 0.2039 -2.4779 1.0773
C 0.0449 -1.2268 1.5317
C 0.5093 1.7006 -2.8012
H -0.5041 2.7736 1.1294
N -1.2897 0.8535 1.3022
H -2.1164 -0.3471 -1.0316
H -0.9919 -1.7130 -0.9233
H 0.8949 -0.0823 -0.6869
H -0.2637 2.1546 -3.4196
H 1.4598 1.7011 -3.3309
H -1.2941 0.8961 2.3121
C -0.0607 0.2355 -1.1369
O 0.7464 -0.7334 2.3788
C -0.2608 1.7691 0.7880
O 0.0938 0.3349 -2.5398
C -0.3305 1.6623 -0.7123
H 1.2484 -4.1926 1.2519
H 1.5478 2.2688 -1.1597
H 2.2328 -2.7156 1.4451
H -1.3397 1.9302 -1.0374
SMILES: COC(=O)[C@@H]1C[C@H]2OCN[C@@H]2CN1

32
C9H15NO6S
C -0.3423 0.8994 -1.8827
H -0.9445 3.2618 -3.6631
H -2.4464 -2.6153 4.0702
C -1.4682 -3.0070 3.8052
H -1.5850 -3.7633 3.0334
H -0.7666 -0.8031 -0.7492
N -0.0050 3.2143 -3.2970
H 1.9998 -1.0700 1.5877
H 0.7904 -2.0515 0.7606
C 1.7555 -0.1356 -2.4765
C 1.2041 -0.2392 -0.2750
O 1.4135 2.7842 -1.3363
H 2.3669 0.7484 -2.2789
H 0.6448 2.7508 -3.9158
H 1.8009 0.6658 -0.1164
O 1.7499 -0.9707 -1.3593
O 0.4486 0.2776 -2.8776
H -1.3653 0.8947 -2.2604
H 0.3265 0.2204 2.6446
C -1.0672 -1.3160 2.2464
H -1.7768 0.7500 0.8602
H -0.2901 1.6992 0.9261
C 1.0804 -1.0300 1.0110
O -0.6186 -1.9513 3.3403
H 2.1358 -0.7076 -3.3152
C -0.0694 -0.2924 1.7711
O -1.0140 3.2878 -1.0603
C -0.2358 0.1381 -0.5727
O -2.1111 -1.5821 1.7058
H -0.9706 -3.4192 4.6750
S 0.0558 2.6599 -1.7645
C -0.6957 0.7019 0.7635
SMILES: COC(=O)[C@@H]1C[C@@H]2[C@@H](C1)OCO[C@@H]2S(N)(=O)=O

32
C9H15NO6S
O 1.7095 1.4520 1.5294
H -1.0455 1.2863 -1.9440
N 3.6123 -0.6712 2.4869
C 1.2004 0.1525 1.6954
H -2.7591 0.1486 0.2215
H 0.9654 -0.0354 2.7504
S 2.5155 -1.0043 1.3194
H 0.3860 2.2447 2.8804
H -1.6341 -2.7570 -3.5470
O 1.9771 -2.2986 1.5940
O 3.0740 -0.6731 0.0509
H 0.4847 -0.9547 -1.0972
H -1.4928 0.9795 2.1040
C -1.2050 0.4736 -1.2405
C -1.8628 -0.6622 -1.9810
H -2.5559 1.8599 -0.1892
C 0.7094 2.3978 1.8407
H 3.8182 -1.4853 3.0459
H -1.5387 -1.7201 -4.9980
O -0.3823 2.3096 0.9823
H 0.9360 0.7287 -0.9128
C -1.0384 1.0467 1.1097
O -1.4515 -0.7094 -3.2575
H -3.0405 -1.7982 -4.0340
H 4.4297 -0.2037 2.1262
C -1.9548 -1.8240 -4.0028
O -2.6218 -1.4677 -1.5011
C -2.0312 0.9218 -0.0229
H -0.4899 -1.0315 1.1204
C 0.1667 -0.0022 -0.6785
H 1.1556 3.3769 1.7103
C -0.0359 -0.0798 0.8388
SMILES: COC(=O)[C@@H]1C[C@@H]2[C@H](C1)OCO[C@@H]2S(N)(=O)=O

21
C7H10O3S
O -1.1804 1.4449 -0.2226
C 0.8174 -2.5604 -1.8418
H 1.0104 1.9655 2.0869
C 0.5373 1.2598 1.4109
H 0.6088 -3.1057 -0.9252
S 0.2784 -0.3893 2.1705
H -2.0122 -0.5081 1.2402
H 1.4762 2.2467 -0.2506
H 0.0303 -2.7597 -2.5642
C -0.0577 0.8715 -0.8576
H -1.4285 2.3533 1.5708
H -1.9785 0.3384 2.8211
C 1.1414 1.2444 0.0179
O 0.8963 -1.1564 -1.5680
O -1.2486 -1.2473 -0.9048
C -0.2343 -0.6275 -1.0760
C -1.4512 0.1577 1.8883
C -0.9816 1.4412 1.1820
H 1.7864 -2.8352 -2.2416
H 1.9717 0.5514 -0.0852
H 0.0185 1.3148 -1.8511
SMILES: COC(=O)[C@@H]1C[C@@H]2SC[C@@H]2O1